Geometry of Cc1cc2c(c(CCC[C@H](C[C@]3(O)SCS[C@@H]3C)NN)n1)C[C@H]2Cl, C17H26ClN3OS2, computed (gas phase, Å, at the energy minimum)

Rotational constants (GHz): 0.466, 0.071, 0.066

50
C17H26ClN3OS2
H -2.079 -2.203 -2.064
H 4.276 4.933 1.736
Cl 5.922 3.278 1.881
C 0.673 -0.048 1.514
C 4.259 3.853 1.630
C -3.467 -3.672 0.388
H 4.350 3.734 -1.594
H 3.549 2.297 3.060
C 0.372 1.431 1.231
H 2.261 1.464 -3.338
C 3.558 3.332 0.397
H -6.070 -1.208 -0.011
O -2.798 -2.737 -1.666
H 1.606 -0.115 2.077
H -5.251 -1.702 -1.521
H 1.460 3.023 -3.389
C 2.549 2.742 1.134
H 1.464 -0.414 -0.447
H 1.219 -1.870 0.495
N -0.082 -0.172 -2.619
H 0.207 1.943 2.180
S -3.705 -0.987 0.155
C -5.223 -1.739 -0.436
C -3.172 -3.848 1.869
C 3.576 3.296 -0.981
H -1.293 -2.190 1.274
C -1.302 -2.318 0.192
H -1.194 -0.245 -0.335
H -3.822 -4.617 2.282
C 1.490 2.110 0.500
C 3.154 3.125 2.474
H -0.111 -0.443 2.165
N 1.492 2.070 -0.844
N -0.453 -1.348 -1.891
H -3.174 -4.564 -0.168
H -0.758 -3.241 -0.034
H -2.139 -4.155 2.033
H -0.946 0.276 -2.898
H -3.365 -2.921 2.407
C 2.358 2.509 -3.049
S -5.264 -3.463 0.129
C -2.742 -2.497 -0.289
H 2.563 3.781 3.112
H 0.405 0.488 -2.014
H -0.540 1.529 0.642
H 3.219 2.939 -3.556
C -0.570 -1.135 -0.440
C 0.779 -0.899 0.250
C 2.487 2.630 -1.558
H 0.272 -2.035 -2.066